# Calculated proton affinities (isolated molecules, 298.15 K, machine-learned potential, ±2 kJ/mol)

## NC(Cl)C(=O)OCF

ion formed           atom  proton affinity (kJ/mol)
[NH3+]C(Cl)C(=O)OCF  N     840
NC(Cl)C(=[OH+])OCF   O     799

## NC(Cl)C(=O)OC[N+](=O)[O-]

ion formed                      atom  proton affinity (kJ/mol)
[NH3+]C(Cl)C(=O)OC[N+](=O)[O-]  N     834
NC(Cl)C(=[OH+])OC[N+](=O)[O-]   O     780

## NC(Cl)C(=O)OCc1ccccc1

ion formed                  atom  proton affinity (kJ/mol)
[NH3+]C(Cl)C(=O)OCc1ccccc1  N     868
NC(Cl)C(=[OH+])OCc1ccccc1   O     845

## NC(F)C(=O)OCBr

ion formed           atom  proton affinity (kJ/mol)
[NH3+]C(F)C(=O)OCBr  N     832
NC(F)C(=[OH+])OCBr   O     797

## NC(F)C(=O)OCC(=O)O

ion formed               atom  proton affinity (kJ/mol)
[NH3+]C(F)C(=O)OCC(=O)O  N     868
NC(F)C(=[OH+])OCC(=O)O   O     819
NC(F)C(=O)OCC(O)=[OH+]   O     809

## NC(F)C(=O)OCC(F)(F)F

ion formed                 atom  proton affinity (kJ/mol)
[NH3+]C(F)C(=O)OCC(F)(F)F  N     826
NC(F)C(=[OH+])OCC(F)(F)F   O     787

## NC(F)C(=O)OCC=O

ion formed            atom  proton affinity (kJ/mol)
[NH3+]C(F)C(=O)OCC=O  N     864
NC(F)C(=[OH+])OCC=O   O     819

## NC(F)C(=O)OCCO

ion formed           atom  proton affinity (kJ/mol)
[NH3+]C(F)C(=O)OCCO  N     864
NC(F)C(=[OH+])OCCO   O     846